## Calculated isomers (isolated molecules, 298.15 K)

### C6H12FNSi (±0.19 kcal/mol)

isomer	enthalpy above the lowest of these (kcal/mol)
C=C[C@@H](CF)N/C=C/[SiH3]	0.0
C=C[C@@H](CF)N/C=C\[SiH3]	1.5

### C7H8ClNO (±0.5 kcal/mol)

isomer	enthalpy above the lowest of these (kcal/mol)
NC(=O)[C@H]1C=C[C@@H](Cl)C=C1	0.0
ClC[C@@H]1N[C@H]1c1ccco1	34.4
ClC[N@@]1C[C@@H]1c1ccco1	39.4

### C9H17N3O2S (±0.2 kcal/mol)

isomer	enthalpy above the lowest of these (kcal/mol)
CC(C)(C)N1C[C@H]2[C@H](NC[C@@H]2[N+](=O)[O-])S1	0.0
CC(C)(C)N1C[C@@H]2[C@@H](NC[C@@H]2[N+](=O)[O-])S1	0.0
CC(C)(C)N1C[C@@H]2[C@H](NC[C@@H]2[N+](=O)[O-])S1	13.0
CC(C)(C)N1C[C@@H]2[C@H](NC[C@H]2[N+](=O)[O-])S1	13.0